# Computed conformers (isolated molecules, atoms numbered as in the SMILES, hydrogens last, machine-learned potential, ±0.4 kJ/mol)

## CN(C)[C@@]1(/N=C/c2ccnnc2)C[C@H](N)C[C@H](C(C)(C)C)C1

| conformer | shape | energy above the lowest (kJ/mol) |
| --- | --- | --- |
| 1 | C1-N2-C4-N5 -63°; N2-C4-N5-C6 -180°; N5-C6-C7-C8 1°; C13-C14-N15-H36 180°; C16-C17-C18-C19 -70°; N2 on C4 axial; N5 on C4 equatorial; N15 on C14 equatorial; C18 on C17 equatorial | 0.0 |
| 2 | C1-N2-C4-N5 -64°; N2-C4-N5-C6 123°; N5-C6-C7-C8 179°; C13-C14-N15-H36 175°; C16-C17-C18-C19 52°; N2 on C4 axial; N5 on C4 equatorial; N15 on C14 equatorial; C18 on C17 equatorial | 1.0 |
| 3 | C1-N2-C4-N5 -63°; N2-C4-N5-C6 -126°; N5-C6-C7-C8 2°; C13-C14-N15-H36 63°; C16-C17-C18-C19 55°; N2 on C4 axial; N5 on C4 equatorial; N15 on C14 equatorial; C18 on C17 equatorial | 1.5 |
| 4 | C1-N2-C4-N5 64°; N2-C4-N5-C6 126°; N5-C6-C7-C8 0°; C13-C14-N15-H36 -59°; C16-C17-C18-C19 168°; N2 on C4 axial; N5 on C4 equatorial; N15 on C14 equatorial; C18 on C17 equatorial | 1.6 |
| 5 | C1-N2-C4-N5 63°; N2-C4-N5-C6 128°; N5-C6-C7-C8 180°; C13-C14-N15-H36 -59°; C16-C17-C18-C19 168°; N2 on C4 axial; N5 on C4 equatorial; N15 on C14 equatorial; C18 on C17 equatorial | 2.9 |

## CN(C)[C@@]1(/N=C\c2ccnnc2)C[C@@H](N)C[C@@H](C(C)(C)C)C1

| conformer | shape | energy above the lowest (kJ/mol) |
| --- | --- | --- |
| 1 | C1-N2-C4-N5 159°; N2-C4-N5-C6 -24°; N5-C6-C7-C8 127°; C13-C14-N15-H36 -62°; C16-C17-C18-C19 -172°; N2 on C4 equatorial; N5 on C4 axial; N15 on C14 equatorial; C18 on C17 equatorial | 0.0 |
| 2 | C1-N2-C4-N5 -70°; N2-C4-N5-C6 -23°; N5-C6-C7-C8 132°; C13-C14-N15-H36 -62°; C16-C17-C18-C19 -172°; N2 on C4 equatorial; N5 on C4 axial; N15 on C14 equatorial; C18 on C17 equatorial | 0.2 |
| 3 | C1-N2-C4-N5 -70°; N2-C4-N5-C6 -23°; N5-C6-C7-C8 133°; C13-C14-N15-H36 59°; C16-C17-C18-C19 -59°; N2 on C4 equatorial; N5 on C4 axial; N15 on C14 equatorial; C18 on C17 equatorial | 1.0 |
| 4 | C1-N2-C4-N5 -170°; N2-C4-N5-C6 72°; N5-C6-C7-C8 119°; C13-C14-N15-H36 61°; C16-C17-C18-C19 -177°; N2 on C4 equatorial; N5 on C4 axial; N15 on C14 equatorial; C18 on C17 equatorial | 4.0 |
| 5 | C1-N2-C4-N5 -163°; N2-C4-N5-C6 24°; N5-C6-C7-C8 46°; C13-C14-N15-H36 59°; C16-C17-C18-C19 62°; N2 on C4 equatorial; N5 on C4 axial; N15 on C14 equatorial; C18 on C17 equatorial | 4.2 |

## C=CC[C@@H]1CN1C#CC

| conformer | shape | energy above the lowest (kJ/mol) |
| --- | --- | --- |
| 1 | C1-C2-C3-C4 120°; C2-C3-C4-C5 148° | 0.0 |
| 2 | C1-C2-C3-C4 -9°; C2-C3-C4-C5 152° | 0.7 |
| 3 | C1-C2-C3-C4 -120°; C2-C3-C4-C5 29° | 1.6 |
| 4 | C1-C2-C3-C4 117°; C2-C3-C4-C5 -89° | 2.3 |
| 5 | C1-C2-C3-C4 3°; C2-C3-C4-C5 -88° | 2.3 |